Electron affinities of radicals, calculated (gas phase, 298.15 K, ±1.9 kJ/mol)

radical         anion            electron affinity (kJ/mol)
C[N]C1(S)CC1CO  C[N-]C1(S)CC1CO  167
CNC1([S])CC1CO  CNC1([S-])CC1CO  237